# Bond lengths and angles (calculated, isolated molecules, atoms numbered as in the SMILES, hydrogens last)

## COC(=O)NC(=O)N1CC[C@@](OC)(O[C@H](F)C(C)=O)S1

bond     length (Å)
C1-O2    1.431
O2-C3    1.346
C3=O4    1.198
C3-N5    1.382
N5-C6    1.386
C6=O7    1.203
C6-N8    1.411
N8-C9    1.478
C9-C10   1.543
C10-C11  1.525
C11-O12  1.369
O12-C13  1.429
C11-O14  1.427
O14-C15  1.395
C15-F16  1.373
C15-C17  1.532
C17-C18  1.493
C17=O19  1.211
C11-S20  1.846
S20-N8   1.706

angle        value (degrees)
C1-O2-C3     113.7
O2-C3-O4     125.0
O2-C3-N5     107.6
O4-C3-N5     127.4
C3-N5-C6     124.6
N5-C6-O7     124.3
N5-C6-N8     113.0
O7-C6-N8     122.6
C6-N8-C9     115.2
C6-N8-S20    119.1
C9-N8-S20    107.7
N8-C9-C10    108.4
C9-C10-C11   107.8
C10-C11-O12  110.8

## C=C[C@@H](N/C=C/C#CC)OC(F)(F)F

bond     length (Å)
C1=C2    1.329
C2-C3    1.499
C3-N4    1.422
N4-C5    1.392
C5=C6    1.342
C6-C7    1.422
C7#C8    1.209
C8-C9    1.459
C3-O10   1.461
O10-C11  1.333
C11-F12  1.319
C11-F13  1.345
C11-F14  1.340

angle        value (degrees)
C1-C2-C3     125.2
C2-C3-N4     111.8
C2-C3-O10    107.2
N4-C3-O10    112.9
C3-N4-C5     119.3
N4-C5-C6     124.1
C5-C6-C7     122.5
C6-C7-C8     178.7
C7-C8-C9     179.5
C3-O10-C11   115.3
O10-C11-F12  108.9
O10-C11-F13  112.8
O10-C11-F14  112.6
F12-C11-F13  108.2

## CS(=O)(=O)[C@H]1[C@@H]2[C@@H](CN)[C@@H]21

bond    length (Å)
C1-S2   1.766
S2=O3   1.432
S2=O4   1.434
S2-C5   1.764
C5-C6   1.489
C6-C7   1.498
C7-C8   1.504
C8-N9   1.460
C7-C10  1.495
C10-C5  1.494
C10-C6  1.487

angle      value (degrees)
C1-S2-O3   107.8
C1-S2-O4   108.2
C1-S2-C5   103.0
O3-S2-O4   120.4
O3-S2-C5   108.0
O4-S2-C5   108.0
S2-C5-C6   115.6
S2-C5-C10  117.3
C6-C5-C10  59.8
C5-C6-C7   97.9
C5-C6-C10  60.3
C7-C6-C10  60.1
C6-C7-C8   117.7
C6-C7-C10  59.6

## Cc1ccc([C@@H](O)CC(C)(C)C)cc1

bond     length (Å)
C1-C2    1.502
C2:C3    1.392
C3:C4    1.393
C4:C5    1.390
C5-C6    1.507
C6-O7    1.431
C6-C8    1.524
C8-C9    1.537
C9-C10   1.528
C9-C11   1.530
C9-C12   1.530
C5:C13   1.396
C13:C14  1.387
C14:C2   1.398

angle      value (degrees)
C1-C2-C3   121.2
C1-C2-C14  120.6
C3-C2-C14  118.2
C2-C3-C4   120.8
C3-C4-C5   120.8
C4-C5-C6   121.0
C4-C5-C13  118.5
C6-C5-C13  120.5
C5-C6-O7   110.6
C5-C6-C8   114.9
O7-C6-C8   104.5
C6-C8-C9   118.7
C8-C9-C10  111.1
C8-C9-C11  112.4

## O=S(=O)(c1cnc2ccnnc2c1B(O)O)[C@@H]1CCCCN1

bond     length (Å)
O1=S2    1.436
S2=O3    1.437
S2-C4    1.767
C4:C5    1.423
C5:N6    1.309
N6:C7    1.365
C7:C8    1.401
C8:C9    1.371
C9:N10   1.360
N10:N11  1.300
N11:C12  1.363
C12:C13  1.425
C13-B14  1.594
B14-O15  1.359
B14-O16  1.352
S2-C17   1.787
C17-C18  1.525
C18-C19  1.529
C19-C20  1.526
C20-C21  1.525
C21-N22  1.466
C13:C4   1.372
N22-C17  1.451
C12:C7   1.409

angle      value (degrees)
O1-S2-O3   120.6
O1-S2-C4   107.3
O1-S2-C17  108.4
O3-S2-C4   107.9
O3-S2-C17  107.8
C4-S2-C17  103.5
S2-C4-C5   118.7
S2-C4-C13  119.5
C5-C4-C13  121.8
C4-C5-N6   123.7
C5-N6-C7   116.3
N6-C7-C8   120.5
N6-C7-C12  123.3
C8-C7-C12  116.1